# Geometry and vibrations of CC(=O)Oc1cccc(NCN)c1, C9H12N2O2 (computed, isolated molecules, Å, at the energy minimum)

25
CC(=O)Oc1cccc(NCN)c1
H 0.934 3.359 0.692
H -2.751 0.889 -0.622
H 2.795 2.124 1.720
C 0.774 -0.457 0.989
H -0.998 0.331 -2.149
O 0.722 -1.843 1.137
C 0.886 2.281 0.778
C 1.933 1.583 1.357
C -0.299 0.216 0.427
H -1.024 3.242 -0.560
C 0.533 -4.049 0.374
C -0.245 1.605 0.301
H -1.147 -0.351 0.077
H -0.330 -4.238 1.010
C 0.573 -2.596 0.013
H 1.423 -4.313 0.940
O 0.484 -2.143 -1.094
N -1.296 2.320 -0.262
N -1.672 1.053 -2.373
H 0.468 -4.643 -0.530
H -2.951 2.405 -1.470
C 1.896 0.195 1.464
H 2.707 -0.369 1.897
H -1.197 1.742 -2.941
C -2.217 1.658 -1.176

Vibrational wavenumbers, cm⁻¹: 36, 56, 62, 71, 88, 136, 217, 235, 279, 304, 334, 390, 436, 457, 496, 536, 543, 593, 611, 622, 684, 701, 754, 789, 846, 861, 875, 903, 937, 978, 992, 1016, 1038, 1067, 1071, 1103, 1112, 1176, 1196, 1228, 1254, 1300, 1321, 1356, 1400, 1404, 1409, 1470, 1480, 1487, 1510, 1516, 1547, 1645, 1664, 1678, 1816, 3067, 3076, 3124, 3142, 3175, 3184, 3197, 3220, 3220, 3501, 3589, 3597
Zero-point energy: 128.9 kcal/mol
Entropy at 298.15 K (vibrations below 60 cm^-1 counted as 60): 475.0 J/(mol K)
Rotational constants (GHz): 1.110, 0.587, 0.415